Calculated isomers (gas phase, 298.15 K):

**C6H14O4 (±0.5 kcal/mol)**

isomer: relative enthalpy (kcal/mol)
- COCC[C@H](O)[C@@H](O)CO: 0.0
- COCCOCOCOC: 27.4
- COCCOCOCCO: 19.4

**C7H6BrN (±0.19 kcal/mol)**

- Br/C=C/c1ccncc1: 0.0
- Br/C=C\c1ccncc1: 1.3

**C13H24N2O5S2 (±0.9 kcal/mol)**

- C=C[C@H]1C[C@](C)(CNS(=O)(=O)[C@H]2CCNC2)O[C@@H]1S(C)(=O)=O: 12.7
- CCCO[C@H]1C[C@H]([C@](C[C@H]2CCO2)(C(N)=O)S(N)(=O)=O)CS1: 0.0

**C4H8BrNO (±0.17 kcal/mol)**

- COC[N@]1C[C@H]1Br: 0.0
- COC[N@]1C[C@@H]1Br: 1.5

**C5H11BrO2 (±0.18 kcal/mol)**

- CCC[C@H](O)[C@@H](O)Br: 0.2
- CCC[C@H](O)[C@H](O)Br: 0.0

**C8H12S (±0.19 kcal/mol)**

- C#C[C@H]1CCC[C@H]1SC: 1.0
- C#C[C@H]1CCC[C@@H]1SC: 0.0